## Heats of reaction, calculated (isolated molecules, 298.15 K, machine-learned potential, ±2 kJ/mol)

reaction	type	reaction enthalpy (kJ/mol)
C=CC=CC=NCCO + hydrogen, [H][H] ⇌ C=CCCC=NCCO	hydrogenation of the C=C bond	-84
C=CC=CC=NCCO + 1,3-butadiene, C=CC=C ⇌ C=CC1CC=CCC1C=NCCO	Diels-Alder reaction with 1,3-butadiene	-133
C=CC=CC=NCCO + hydrogen chloride, Cl ⇌ CC(Cl)C=CC=NCCO	addition of hydrogen chloride to the C=C bond	-48
C=CC=CC=NCCO + methane, C ⇌ 1,3-butadiene, C=CC=C + CC=NCCO	exchange of groups with methane	35
C=CC=CC=NCCO + ethylene, C=C ⇌ OCCN=CC1C=CCCC1	Diels-Alder reaction with ethylene	-147
C=CC=CC=NCCO + chlorine, ClCl ⇌ C=CC=CC=NC(Cl)CO + hydrogen chloride, Cl	chlorination of a saturated carbon	-127
C=CC=CC=NCCO + hydrogen, [H][H] ⇌ C=CC=CCNCCO	hydrogenation of the C=N bond	-65
C=CC=CC=NCCO + chlorine, ClCl ⇌ C=CC=CC=NCC(O)Cl + hydrogen chloride, Cl	chlorination of a saturated carbon	-137
C=CC=CC=NN(C)C + methane, C ⇌ 1,3-butadiene, C=CC=C + CC=NN(C)C	exchange of groups with methane	50
C=CC=CC=NN(C)C + hydrogen, [H][H] ⇌ C=CCCC=NN(C)C	hydrogenation of the C=C bond	-80
C=CC=CC=NN(C)C + hydrogen bromide, Br ⇌ CN(C)N=CC=CCCBr	addition of hydrogen bromide to the C=C bond	-51
C=CC=CC=NN(C)C + ethylene, C=C ⇌ CN(C)N=CC1C=CCCC1	Diels-Alder reaction with ethylene	-143
C=CC=CC=NN(C)C + water, O ⇌ C=CCC(O)C=NN(C)C	addition of water to the C=C bond	-11
C=CC=CC=NN(C)C + 1,3-butadiene, C=CC=C ⇌ C=CC1CC=CCC1C=NN(C)C	Diels-Alder reaction with 1,3-butadiene	-126
C=CC=CC=NN(C)C + hydrogen bromide, Br ⇌ CC(Br)C=CC=NN(C)C	addition of hydrogen bromide to the C=C bond	-62
C=CC=CC=NN(C)C + hydrogen, [H][H] ⇌ C=CC=CCNN(C)C	hydrogenation of the C=N bond	-41
C=CC=NBr + hydrogen chloride, Cl ⇌ CC(Cl)C=NBr	addition of hydrogen chloride to the C=C bond	-53
C=CC=NBr + hydrogen, [H][H] ⇌ C=CCNBr	hydrogenation of the C=N bond	-63
C=CC=NBr + hydrogen chloride, Cl ⇌ ClCCC=NBr	addition of hydrogen chloride to the C=C bond	-49
C=CC=NBr + methane, C ⇌ propene, C=CC + C=NBr	exchange of groups with methane	44
C=CC=NBr + water, O ⇌ OCCC=NBr	addition of water to the C=C bond	-25
C=CC=NBr + water, O ⇌ CC(O)C=NBr	addition of water to the C=C bond	-39
C=CC=NBr + 1,3-butadiene, C=CC=C ⇌ BrN=CC1CC=CCC1	Diels-Alder reaction with 1,3-butadiene	-156
C=CC=NBr + hydrogen bromide, Br ⇌ BrCCC=NBr	addition of hydrogen bromide to the C=C bond	-58
C=CC=NC#N + hydrogen, [H][H] ⇌ C=CCNC#N	hydrogenation of the C=N bond	-82
C=CC=NC#N + water, O ⇌ CC(O)C=NC#N	addition of water to the C=C bond	-37
C=CC=NC#N + bromine, BrBr ⇌ N#CN=CC(Br)CBr	addition of bromine to the C=C bond	-92
C=CC=NC#N + water, O ⇌ N#CN=CCCO	addition of water to the C=C bond	-28
C=CC=NC#N + 1,3-butadiene, C=CC=C ⇌ N#CN=CC1CC=CCC1	Diels-Alder reaction with 1,3-butadiene	-154
C=CC=NC#N + water, O ⇌ C=CC=NC(N)=O	addition of water to the C≡N bond	-117
C=CC=NC#N + hydrogen bromide, Br ⇌ N#CN=CCCBr	addition of hydrogen bromide to the C=C bond	-53
C=CC=NC#N + methane, C ⇌ ethylene, C=C + CC=NC#N	exchange of groups with methane	31
C=CC=NC(=C)C + water, O ⇌ C=CC=NC(C)CO	addition of water to the C=C bond	-27
C=CC=NC(=C)C + methane, C ⇌ propene, C=CC + C=NC(=C)C	exchange of groups with methane	46
C=CC=NC(=C)C + hydrogen bromide, Br ⇌ C=C(C)N=CCCBr	addition of hydrogen bromide to the C=C bond	-59
C=CC=NC(=C)C + hydrogen, [H][H] ⇌ C=CC=NC(C)C	hydrogenation of the C=C bond	-114
C=CC=NC(=C)C + hydrogen chloride, Cl ⇌ C=C(C)N=CC(C)Cl	addition of hydrogen chloride to the C=C bond	-54
C=CC=NC(=C)C + water, O ⇌ C=C(C)N=CC(C)O	addition of water to the C=C bond	-45
C=CC=NC(=C)C + chlorine, ClCl ⇌ C=CC=NC(=C)CCl + hydrogen chloride, Cl	chlorination of a saturated carbon	-113
C=CC=NC(=C)C + hydrogen, [H][H] ⇌ C=C(C)N=CCC	hydrogenation of the C=C bond	-115
C=CC=NC(=O)OC + hydrogen, [H][H] ⇌ CCC=NC(=O)OC	hydrogenation of the C=C bond	-117
C=CC=NC(=O)OC + water, O ⇌ COC(=O)N=CCCO	addition of water to the C=C bond	-35
C=CC=NC(=O)OC + 1,3-butadiene, C=CC=C ⇌ COC(=O)N=CC1CC=CCC1	Diels-Alder reaction with 1,3-butadiene	-155
C=CC=NC(=O)OC + hydrogen chloride, Cl ⇌ COC(=O)N=CCCCl	addition of hydrogen chloride to the C=C bond	-50
C=CC=NC(=O)OC + hydrogen chloride, Cl ⇌ COC(=O)N=CC(C)Cl	addition of hydrogen chloride to the C=C bond	-51
C=CC=NC(=O)OC + bromine, BrBr ⇌ COC(=O)N=CC(Br)CBr	addition of bromine to the C=C bond	-98
C=CC=NC(=O)OC + water, O ⇌ C=CC=NC(=O)O + methanol, CO	hydrolysis of the C(=O)-O bond	21
C=CC=NC(=O)OC + hydrogen bromide, Br ⇌ COC(=O)N=CC(C)Br	addition of hydrogen bromide to the C=C bond	-62
C=CC=NC(C)(C)C + water, O ⇌ CC(C)(C)N=CCCO	addition of water to the C=C bond	-41
C=CC=NC(C)(C)C + hydrogen, [H][H] ⇌ C=CCNC(C)(C)C	hydrogenation of the C=N bond	-73
C=CC=NC(C)(C)C + hydrogen chloride, Cl ⇌ CC(Cl)C=NC(C)(C)C	addition of hydrogen chloride to the C=C bond	-57
C=CC=NC(C)(C)C + hydrogen, [H][H] ⇌ CCC=NC(C)(C)C	hydrogenation of the C=C bond	-115
C=CC=NC(C)(C)C + hydrogen bromide, Br ⇌ CC(C)(C)N=CCCBr	addition of hydrogen bromide to the C=C bond	-60
C=CC=NC(C)(C)C + hydrogen bromide, Br ⇌ CC(Br)C=NC(C)(C)C	addition of hydrogen bromide to the C=C bond	-67
C=CC=NC(C)(C)C + 1,3-butadiene, C=CC=C ⇌ CC(C)(C)N=CC1CC=CCC1	Diels-Alder reaction with 1,3-butadiene	-154
C=CC=NC(C)(C)C + methane, C ⇌ C=CC=NC(C)C + ethane, CC	exchange of groups with methane	13
C=CC=NC(C)C + hydrogen, [H][H] ⇌ CCC=NC(C)C	hydrogenation of the C=C bond	-116
C=CC=NC(C)C + hydrogen chloride, Cl ⇌ CC(C)N=CCCCl	addition of hydrogen chloride to the C=C bond	-51
C=CC=NC(C)C + 1,3-butadiene, C=CC=C ⇌ CC(C)N=CC1CC=CCC1	Diels-Alder reaction with 1,3-butadiene	-154
C=CC=NC(C)C + chlorine, ClCl ⇌ C=CC=NC(C)(C)Cl + hydrogen chloride, Cl	chlorination of a saturated carbon	-144
C=CC=NC(C)C + hydrogen bromide, Br ⇌ CC(C)N=CCCBr	addition of hydrogen bromide to the C=C bond	-60
C=CC=NC(C)C + chlorine, ClCl ⇌ C=CC=NC(C)CCl + hydrogen chloride, Cl	chlorination of a saturated carbon	-120
C=CC=NC(C)C + water, O ⇌ CC(C)N=CCCO	addition of water to the C=C bond	-37
C=CC=NC(C)C + hydrogen chloride, Cl ⇌ CC(Cl)C=NC(C)C	addition of hydrogen chloride to the C=C bond	-56
C=CC=NC(N)=O + hydrogen, [H][H] ⇌ CCC=NC(N)=O	hydrogenation of the C=C bond	-116
C=CC=NC(N)=O + bromine, BrBr ⇌ NC(=O)N=CC(Br)CBr	addition of bromine to the C=C bond	-98
C=CC=NC(N)=O + water, O ⇌ C=CC=NC(=O)O + ammonia, N	hydrolysis of the C(=O)-N bond	22
C=CC=NC(N)=O + hydrogen bromide, Br ⇌ CC(Br)C=NC(N)=O	addition of hydrogen bromide to the C=C bond	-60
C=CC=NC(N)=O + hydrogen chloride, Cl ⇌ CC(Cl)C=NC(N)=O	addition of hydrogen chloride to the C=C bond	-51
C=CC=NC(N)=O + hydrogen, [H][H] ⇌ C=CCNC(N)=O	hydrogenation of the C=N bond	-98
C=CC=NC(N)=O + hydrogen chloride, Cl ⇌ NC(=O)N=CCCCl	addition of hydrogen chloride to the C=C bond	-49
C=CC=NC(N)=O + 1,3-butadiene, C=CC=C ⇌ NC(=O)N=CC1CC=CCC1	Diels-Alder reaction with 1,3-butadiene	-153
C=CC=NC1CCC1 + 1,3-butadiene, C=CC=C ⇌ C1=CCC(C=NC2CCC2)CC1	Diels-Alder reaction with 1,3-butadiene	-154
C=CC=NC1CCC1 + hydrogen, [H][H] ⇌ C=CCNC1CCC1	hydrogenation of the C=N bond	-70
C=CC=NC1CCC1 + chlorine, ClCl ⇌ C=CC=NC1CC(Cl)C1 + hydrogen chloride, Cl	chlorination of a saturated carbon	-133
C=CC=NC1CCC1 + hydrogen chloride, Cl ⇌ CC(Cl)C=NC1CCC1	addition of hydrogen chloride to the C=C bond	-56
C=CC=NC1CCC1 + water, O ⇌ CC(O)C=NC1CCC1	addition of water to the C=C bond	-47
C=CC=NC1CCC1 + water, O ⇌ OCCC=NC1CCC1	addition of water to the C=C bond	-36
C=CC=NC1CCC1 + methane, C ⇌ propene, C=CC + C=NC1CCC1	exchange of groups with methane	45
C=CC=NC1CCC1 + hydrogen, [H][H] ⇌ C=CC=NCCCC	opening of the four-membered ring with hydrogen	-135
C=CC=NC=C + water, O ⇌ C=CC=NCCO	addition of water to the C=C bond	-25
C=CC=NC=C + methane, C ⇌ ethylene, C=C + C=CN=CC	exchange of groups with methane	33
C=CC=NC=C + bromine, BrBr ⇌ C=CN=CC(Br)CBr	addition of bromine to the C=C bond	-101
C=CC=NC=C + bromine, BrBr ⇌ C=CC=NC(Br)CBr	addition of bromine to the C=C bond	-98
C=CC=NC=C + methane, C ⇌ propene, C=CC + C=CN=C	exchange of groups with methane	48
C=CC=NC=C + hydrogen, [H][H] ⇌ C=CN=CCC	hydrogenation of the C=C bond	-113
C=CC=NC=C + hydrogen bromide, Br ⇌ C=CC=NCCBr	addition of hydrogen bromide to the C=C bond	-55
C=CC=NC=C + hydrogen chloride, Cl ⇌ C=CN=CCCCl	addition of hydrogen chloride to the C=C bond	-48
C=CC=NC=O + water, O ⇌ CC(O)C=NC=O	addition of water to the C=C bond	-42
C=CC=NC=O + hydrogen bromide, Br ⇌ CC(Br)C=NC=O	addition of hydrogen bromide to the C=C bond	-61
C=CC=NC=O + methane, C ⇌ propene, C=CC + C=NC=O	exchange of groups with methane	55
C=CC=NC=O + hydrogen chloride, Cl ⇌ CC(Cl)C=NC=O	addition of hydrogen chloride to the C=C bond	-51
C=CC=NC=O + bromine, BrBr ⇌ O=CN=CC(Br)CBr	addition of bromine to the C=C bond	-97
C=CC=NC=O + hydrogen peroxide, OO ⇌ C=CC=NC(=O)O + water, O	oxidation of the C(=O)-H group with hydrogen peroxide	-353
C=CC=NC=O + hydrogen, [H][H] ⇌ CCC=NC=O	hydrogenation of the C=C bond	-113
C=CC=NC=O + methane, C ⇌ ethylene, C=C + CC=NC=O	exchange of groups with methane	36